Calculated conformers (gas phase, atoms numbered as in the SMILES, hydrogens last, from a machine-learned potential, ±0.1 kcal/mol):

CCOC(F)(F)[C@]1(/C=N/O)CCCCC[C@@H]1SC

conformer: shape | energy above the lowest (kcal/mol)
1: C1-C2-O3-C4 174°; C2-O3-C4-F5 -61°; O3-C4-C7-C8 -60°; C4-C7-C8-N9 -112°; C8-N9-O10-H25 -179° | 0.00
2: C1-C2-O3-C4 -167°; C2-O3-C4-F5 -45°; O3-C4-C7-C8 -69°; C4-C7-C8-N9 116°; C8-N9-O10-H25 179° | 1.13
3: C1-C2-O3-C4 -176°; C2-O3-C4-F5 -54°; O3-C4-C7-C8 -69°; C4-C7-C8-N9 -102°; C8-N9-O10-H25 -180° | 1.56
4: C1-C2-O3-C4 105°; C2-O3-C4-F5 -51°; O3-C4-C7-C8 -180°; C4-C7-C8-N9 -114°; C8-N9-O10-H25 -179° | 1.60
5: C1-C2-O3-C4 174°; C2-O3-C4-F5 -60°; O3-C4-C7-C8 180°; C4-C7-C8-N9 -140°; C8-N9-O10-H25 -178° | 2.08

CCOC(F)(F)[C@]1(/C=N\O)CCCCC[C@H]1SC

1: C1-C2-O3-C4 -180°; C2-O3-C4-F5 -55°; O3-C4-C7-C8 62°; C4-C7-C8-N9 -180°; C8-N9-O10-H25 -174° | 0.00
2: C1-C2-O3-C4 -105°; C2-O3-C4-F5 -63°; O3-C4-C7-C8 -178°; C4-C7-C8-N9 180°; C8-N9-O10-H25 -175° | 0.83
3: C1-C2-O3-C4 -104°; C2-O3-C4-F5 -60°; O3-C4-C7-C8 63°; C4-C7-C8-N9 -165°; C8-N9-O10-H25 178° | 3.51
4: C1-C2-O3-C4 -105°; C2-O3-C4-F5 -63°; O3-C4-C7-C8 -176°; C4-C7-C8-N9 -168°; C8-N9-O10-H25 178° | 3.75
5: C1-C2-O3-C4 72°; C2-O3-C4-F5 -74°; O3-C4-C7-C8 -164°; C4-C7-C8-N9 -82°; C8-N9-O10-H25 179° | 3.86

CCOC(F)(F)[C@]1(/C=N\O)CCCCC[C@@H]1SC

1: C1-C2-O3-C4 -167°; C2-O3-C4-F5 -54°; O3-C4-C7-C8 179°; C4-C7-C8-N9 -168°; C8-N9-O10-H25 179° | 0.00
2: C1-C2-O3-C4 169°; C2-O3-C4-F5 52°; O3-C4-C7-C8 55°; C4-C7-C8-N9 -96°; C8-N9-O10-H25 -180° | 1.11
3: C1-C2-O3-C4 -101°; C2-O3-C4-F5 49°; O3-C4-C7-C8 162°; C4-C7-C8-N9 84°; C8-N9-O10-H25 -180° | 1.50
4: C1-C2-O3-C4 102°; C2-O3-C4-F5 61°; O3-C4-C7-C8 53°; C4-C7-C8-N9 -95°; C8-N9-O10-H25 -180° | 2.62

C#CN([C@H](C)O[C@@H]1Cc2ncc(N)cc2CN1)C(C)(C)C

1: C2-N3-C4-C5 51°; N3-C4-O6-C7 -154°; C4-O6-C7-C8 -164°; C11-C12-N13-H31 154°; C2-N3-C18-C19 -175° | 0.00
2: C2-N3-C4-C5 40°; N3-C4-O6-C7 73°; C4-O6-C7-C8 -153°; C11-C12-N13-H31 -155°; C2-N3-C18-C19 -56° | 1.00
3: C2-N3-C4-C5 -91°; N3-C4-O6-C7 -76°; C4-O6-C7-C8 -161°; C11-C12-N13-H31 -154°; C2-N3-C18-C19 -176°; hydrogen bond N17-H···N3 2.24 Å | 2.35
4: C2-N3-C4-C5 47°; N3-C4-O6-C7 -63°; C4-O6-C7-C8 -144°; C11-C12-N13-H31 154°; C2-N3-C18-C19 151° | 2.38
5: C2-N3-C4-C5 -94°; N3-C4-O6-C7 -65°; C4-O6-C7-C8 -82°; C11-C12-N13-H31 -25°; C2-N3-C18-C19 -174° | 3.79